## Calculated reaction enthalpies from bond strengths (isolated molecules, 298.15 K, bond dissociation enthalpies in kcal/mol, machine-learned potential, ±0.6 kcal/mol)

CC(=O)C1CCCC(C(=O)O)C1 + CCl (chloromethane) -> CC1CCCC(C(=O)O)C1 + CC(=O)Cl (acetyl chloride)
Broken: C-C in CC(=O)C1CCCC(C(=O)O)C1 82.2, C-Cl in CCl (chloromethane) 83.6
Formed: C-C in CC1CCCC(C(=O)O)C1 89.4, C-Cl in CC(=O)Cl (acetyl chloride) 84.2
ΔH = 165.8 - 173.6 = -7.8 kcal/mol